Calculated reaction thermochemistry (gas phase, 298.15 K, from a machine-learned potential, ±0.7 kcal/mol)

reaction: ΔH (kcal/mol)
O=c1ccn(-c2ccncc2)cc1 + O[N+](=O)[O-] (nitric acid) ⇌ O=c1ccn(-c2ccncc2)c([N+](=O)[O-])c1 + O (water): -19.7
O=c1ccn(B(O)O)cc1 + O[N+](=O)[O-] (nitric acid) ⇌ O=c1ccn(B(O)O)cc1[N+](=O)[O-] + O (water): -24.0
O=c1ccn(Br)cc1 + ClCl (chlorine) ⇌ O=c1ccn(Br)cc1Cl + Cl (hydrogen chloride): -26.6
O=c1ccn(C(F)(F)F)cc1 + ClCl (chlorine) ⇌ O=c1ccn(C(F)(F)F)cc1Cl + Cl (hydrogen chloride): -26.1